## Computed proton affinities (gas phase, 298.15 K, ±1.9 kJ/mol)

### OCC1CC(S)CO1

ion formed,atom,proton affinity (kJ/mol)
[OH2+]CC1CC(S)CO1,O,847
OCC1CC(S)C[OH+]1,O,844

### O=C=CCCO

ion formed,atom,proton affinity (kJ/mol)
O=C=CCC[OH2+],O,796

### NCCOCC=O

ion formed,atom,proton affinity (kJ/mol)
[NH3+]CCOCC=O,N,961

### O=CC=CC(O)C1CO1

ion formed,atom,proton affinity (kJ/mol)
O=CC=CC(O)C1C[OH+]1,O,853
OC(C=CC=[OH+])C1CO1,O,851

### c1cnc2cscc2c1

ion formed,atom,proton affinity (kJ/mol)
c1c[nH+]c2cscc2c1,N,947